Bond dissociation enthalpy by substituent, calculated (gas phase, 298.15 K, machine-learned potential, ±0.5 kcal/mol):

| substituent | molecule | product | bond dissociation enthalpy (kcal/mol) |
| --- | --- | --- | --- |
| H | Clc1ccc(-c2cccs2)cc1 | Clc1ccc(-c2c[c]cs2)cc1 + [H] | 115.2 |
| cyano | N#Cc1ccc(-c2ccc(Cl)cc2)s1 | N#Cc1[c]cc(-c2ccc(Cl)cc2)s1 + [H] | 117.1 |
| trimethylsilyl | C[Si](C)(C)c1ccc(-c2ccc(Cl)cc2)s1 | C[Si](C)(C)c1[c]cc(-c2ccc(Cl)cc2)s1 + [H] | 114.0 |
| acetoxy | CC(=O)Oc1ccc(-c2ccc(Cl)cc2)s1 | CC(=O)Oc1[c]cc(-c2ccc(Cl)cc2)s1 + [H] | 116.3 |
| methyl | Cc1ccc(-c2ccc(Cl)cc2)s1 | Cc1[c]cc(-c2ccc(Cl)cc2)s1 + [H] | 115.4 |
| mercapto | Sc1ccc(-c2ccc(Cl)cc2)s1 | Sc1[c]cc(-c2ccc(Cl)cc2)s1 + [H] | 116.2 |
| tert-butyl | CC(C)(C)c1ccc(-c2ccc(Cl)cc2)s1 | CC(C)(C)c1[c]cc(-c2ccc(Cl)cc2)s1 + [H] | 114.7 |

| substituent | molecule | product | bond dissociation enthalpy (kcal/mol) |
| --- | --- | --- | --- |
| methylthio | CSCC(=O)N(C)CCl | CS[CH]C(=O)N(C)CCl + [H] | 87.7 |
| mercapto | CN(CCl)C(=O)CS | CN(CCl)C(=O)[CH]S + [H] | 84.8 |
| hydroxymethyl | CN(CCl)C(=O)CCO | CN(CCl)C(=O)[CH]CO + [H] | 96.6 |
| ethyl | CCCC(=O)N(C)CCl | CC[CH]C(=O)N(C)CCl + [H] | 94.8 |
| acetyl | CC(=O)CC(=O)N(C)CCl | CC(=O)[CH]C(=O)N(C)CCl + [H] | 94.6 |
| acetamido | CC(=O)NCC(=O)N(C)CCl | CC(=O)N[CH]C(=O)N(C)CCl + [H] | 84.2 |
| aminomethyl | CN(CCl)C(=O)CCN | CN(CCl)C(=O)[CH]CN + [H] | 95.9 |
| chloro | CN(CCl)C(=O)CCl | CN(CCl)C(=O)[CH]Cl + [H] | 93.8 |
| benzyl | CN(CCl)C(=O)CCc1ccccc1 | CN(CCl)C(=O)[CH]Cc1ccccc1 + [H] | 94.7 |
| methyl | CCC(=O)N(C)CCl | C[CH]C(=O)N(C)CCl + [H] | 94.3 |
| bromo | CN(CCl)C(=O)CBr | CN(CCl)C(=O)[CH]Br + [H] | 95.3 |
| 4-methoxyphenyl | COc1ccc(CC(=O)N(C)CCl)cc1 | COc1ccc([CH]C(=O)N(C)CCl)cc1 + [H] | 85.2 |
| methylsulfinyl | CN(CCl)C(=O)CS(C)=O | CN(CCl)C(=O)[CH]S(C)=O + [H] | 98.2 |
| carbamoyl | CN(CCl)C(=O)CC(N)=O | CN(CCl)C(=O)[CH]C(N)=O + [H] | 93.9 |
| cyano | CN(CCl)C(=O)CC#N | CN(CCl)C(=O)[CH]C#N + [H] | 92.1 |
| formyl | CN(CCl)C(=O)CC=O | CN(CCl)C(=O)[CH]C=O + [H] | 91.4 |
| isopropyl | CC(C)CC(=O)N(C)CCl | CC(C)[CH]C(=O)N(C)CCl + [H] | 95.0 |
| nitro | CN(CCl)C(=O)C[N+](=O)[O-] | CN(CCl)C(=O)[CH][N+](=O)[O-] + [H] | 98.2 |
| H | CC(=O)N(C)CCl | [CH2]C(=O)N(C)CCl + [H] | 99.1 |
| carboxy | CN(CCl)C(=O)CC(=O)O | CN(CCl)C(=O)[CH]C(=O)O + [H] | 93.4 |

| substituent | molecule | product | bond dissociation enthalpy (kcal/mol) |
| --- | --- | --- | --- |
| nitro | CC(C)N1CCC([N+](=O)[O-])C1 | CC(C)N1[CH]C([N+](=O)[O-])CC1 + [H] | 87.1 |
| cyano | CC(C)N1CCC(C#N)C1 | CC(C)N1[CH]C(C#N)CC1 + [H] | 91.2 |
| isopropyl | CC(C)C1CCN(C(C)C)C1 | CC(C)C1[CH]N(C(C)C)CC1 + [H] | 91.0 |
| carboxy | CC(C)N1CCC(C(=O)O)C1 | CC(C)N1[CH]C(C(=O)O)CC1 + [H] | 91.2 |
| carbamoyl | CC(C)N1CCC(C(N)=O)C1 | CC(C)N1[CH]C(C(N)=O)CC1 + [H] | 93.1 |
| acetoxy | CC(=O)OC1CCN(C(C)C)C1 | CC(=O)OC1[CH]N(C(C)C)CC1 + [H] | 88.7 |
| hydroxy | CC(C)N1CCC(O)C1 | CC(C)N1[CH]C(O)CC1 + [H] | 90.0 |
| cyclopropyl | CC(C)N1CCC(C2CC2)C1 | CC(C)N1[CH]C(C2CC2)CC1 + [H] | 90.6 |
| ethynyl | C#CC1CCN(C(C)C)C1 | C#CC1[CH]N(C(C)C)CC1 + [H] | 91.5 |
| acetamido | CC(=O)NC1CCN(C(C)C)C1 | CC(=O)NC1[CH]N(C(C)C)CC1 + [H] | 90.4 |
| tert-butyl | CC(C)N1CCC(C(C)(C)C)C1 | CC(C)N1[CH]C(C(C)(C)C)CC1 + [H] | 90.5 |
| fluoro | CC(C)N1CCC(F)C1 | CC(C)N1[CH]C(F)CC1 + [H] | 88.0 |
| methoxycarbonyl | COC(=O)C1CCN(C(C)C)C1 | COC(=O)C1[CH]N(C(C)C)CC1 + [H] | 89.9 |
| phenyl | CC(C)N1CCC(c2ccccc2)C1 | CC(C)N1[CH]C(c2ccccc2)CC1 + [H] | 90.7 |
| dimethylamino | CC(C)N1CCC(N(C)C)C1 | CC(C)N1[CH]C(N(C)C)CC1 + [H] | 91.7 |
| vinyl | C=CC1CCN(C(C)C)C1 | C=CC1[CH]N(C(C)C)CC1 + [H] | 90.4 |
| methoxy | COC1CCN(C(C)C)C1 | COC1[CH]N(C(C)C)CC1 + [H] | 89.3 |
| benzyl | CC(C)N1CCC(Cc2ccccc2)C1 | CC(C)N1[CH]C(Cc2ccccc2)CC1 + [H] | 91.6 |
| ethyl | CCC1CCN(C(C)C)C1 | CCC1[CH]N(C(C)C)CC1 + [H] | 90.7 |
| chloro | CC(C)N1CCC(Cl)C1 | CC(C)N1[CH]C(Cl)CC1 + [H] | 86.6 |